Relaxed molecules, calculated positions (Å). Atoms in the order of the SMILES, hydrogens last

C=C[C@H](S/C=C/COC)C(N)=O

Bonds of each atom but hydrogen, with their lengths:
C1: C2 1.330, H13 1.080, H14 1.081
C2: C1 1.330, C3 1.499, H15 1.084
C3: C2 1.499, S4 1.819, C10 1.531, H16 1.088
S4: C3 1.819, C5 1.755
C5: S4 1.755, C6 1.335, H17 1.085
C6: C5 1.335, C7 1.497, H18 1.086
C7: C6 1.497, O8 1.416, H19 1.096, H20 1.089
O8: C7 1.416, C9 1.410
C9: O8 1.410, H21 1.093, H22 1.086, H23 1.095
C10: C3 1.531, N11 1.356, O12 1.214
N11: C10 1.356, H24 1.003, H25 1.003
O12: C10 1.214

Angles: C1–C2–C3 123°, C2–C3–S4 108°, C2–C3–C10 110°, S4–C3–C10 113°, C3–S4–C5 100°, S4–C5–C6 124°, C5–C6–C7 123°, C6–C7–O8 113°, C7–O8–C9 112°, C3–C10–N11 116°, C3–C10–O12 120°, N11–C10–O12 124°

atom,x (Å),y (Å),z (Å)
C1,4.059,1.250,0.755
C2,3.343,0.473,-0.052
C3,1.858,0.607,-0.208
S4,1.101,-0.966,0.304
C5,-0.587,-0.593,-0.001
C6,-1.583,-1.459,0.199
C7,-3.017,-1.109,-0.053
O8,-3.809,-1.185,1.118
C9,-3.509,-0.157,2.036
C10,1.507,1.009,-1.643
N11,1.568,0.018,-2.567
O12,1.253,2.166,-1.909
H13,5.130,1.136,0.831
H14,3.593,2.023,1.350
H15,3.824,-0.292,-0.651
H16,1.489,1.407,0.430
H17,-0.790,0.411,-0.360
H18,-1.380,-2.457,0.575
H19,-3.082,-0.107,-0.492
H20,-3.465,-1.818,-0.748
H21,-2.481,-0.226,2.401
H22,-4.194,-0.267,2.871
H23,-3.652,0.828,1.579
H24,1.539,-0.938,-2.265
H25,1.284,0.246,-3.502

CC(=O)[C@H](Br)CC(C)C

Bonds of each atom but hydrogen, with their lengths:
C1: C2 1.504, H10 1.086, H11 1.091, H12 1.088
C2: C1 1.504, O3 1.209, C4 1.524
O3: C2 1.209
C4: C2 1.524, Br5 1.965, C6 1.510, H13 1.089
Br5: C4 1.965
C6: C4 1.510, C7 1.528, H14 1.096, H15 1.089
C7: C6 1.528, C8 1.524, C9 1.525, H16 1.092
C8: C7 1.524, H17 1.090, H18 1.092, H19 1.090
C9: C7 1.525, H20 1.089, H21 1.091, H22 1.092

Angles: C1–C2–O3 123°, C1–C2–C4 117°, O3–C2–C4 121°, C2–C4–Br5 106°, C2–C4–C6 113°, Br5–C4–C6 111°, C4–C6–C7 116°, C6–C7–C8 112°, C6–C7–C9 109°, C8–C7–C9 110°

atom,x (Å),y (Å),z (Å)
C1,0.552,-0.664,-3.431
C2,-0.259,-0.006,-2.349
O3,-1.047,0.883,-2.573
C4,-0.014,-0.483,-0.922
Br5,-0.897,-2.234,-0.793
C6,-0.532,0.472,0.127
C7,-0.344,0.033,1.578
C8,1.109,-0.295,1.898
C9,-0.860,1.129,2.504
H10,0.174,-0.365,-4.404
H11,1.590,-0.343,-3.333
H12,0.530,-1.747,-3.330
H13,1.041,-0.717,-0.790
H14,-0.001,1.418,-0.028
H15,-1.583,0.674,-0.075
H16,-0.944,-0.865,1.740
H17,1.225,-0.527,2.957
H18,1.753,0.557,1.672
H19,1.470,-1.156,1.336
H20,-0.799,0.818,3.546
H21,-1.898,1.379,2.282
H22,-0.263,2.036,2.390

NC(=O)C/N=C\CO

Bonds of each atom but hydrogen, with their lengths:
N1: C2 1.349, H9 1.001, H10 1.003
C2: N1 1.349, O3 1.224, C4 1.519
O3: C2 1.224
C4: C2 1.519, N5 1.463, H11 1.088, H12 1.089
N5: C4 1.463, C6 1.270
C6: N5 1.270, C7 1.509, H13 1.092
C7: C6 1.509, O8 1.398, H14 1.093, H15 1.098
O8: C7 1.398, H16 0.973

Angles: N1–C2–O3 122°, N1–C2–C4 116°, O3–C2–C4 122°, C2–C4–N5 109°, C4–N5–C6 121°, N5–C6–C7 134°, C6–C7–O8 118°

atom,x (Å),y (Å),z (Å)
N1,0.570,2.651,-0.381
C2,-0.033,1.477,-0.103
O3,-1.168,1.225,-0.485
C4,0.783,0.486,0.709
N5,1.256,-0.577,-0.178
C6,0.520,-1.574,-0.457
C7,-0.873,-1.990,-0.052
O8,-1.597,-1.147,0.796
H9,1.538,2.793,-0.171
H10,0.097,3.295,-0.988
H11,0.159,0.125,1.524
H12,1.663,0.976,1.122
H13,0.972,-2.299,-1.137
H14,-0.777,-2.955,0.453
H15,-1.411,-2.191,-0.988
H16,-1.695,-0.296,0.335